Conformers, computed (isolated molecules, atoms numbered as in the SMILES, hydrogens last, ±0.4 kJ/mol)

C[Si](C)(C)C(=O)/C=C\[C@H](O)C1CC1

conformer: shape, energy above the lowest (kJ/mol)
1: C1-Si2-C5-O6 -7°; Si2-C5-C7-C8 -156°; C7-C8-C9-O10 -72°; C8-C9-O10-H26 69°; C8-C9-C11-C12 156°; hydrogen bond O10-H···O6 1.95 Å, 0.0
2: C1-Si2-C5-O6 -174°; Si2-C5-C7-C8 150°; C7-C8-C9-O10 -136°; C8-C9-O10-H26 -165°; C8-C9-C11-C12 -161°, 4.6
3: C1-Si2-C5-O6 -120°; Si2-C5-C7-C8 -176°; C7-C8-C9-O10 42°; C8-C9-O10-H26 -61°; C8-C9-C11-C12 -156°; hydrogen bond O10-H···O6 1.80 Å, 4.6
4: C1-Si2-C5-O6 -171°; Si2-C5-C7-C8 -174°; C7-C8-C9-O10 27°; C8-C9-O10-H26 -45°; C8-C9-C11-C12 161°; hydrogen bond O10-H···O6 1.73 Å, 4.7
5: C1-Si2-C5-O6 -122°; Si2-C5-C7-C8 -165°; C7-C8-C9-O10 29°; C8-C9-O10-H26 -60°; C8-C9-C11-C12 47°; hydrogen bond O10-H···O6 1.81 Å, 7.3

C1CN[C@]23CC[C@H]2CCC[C@@H]3C1

1: C5 on C4 axial; C7 on C4 equatorial; C10 on C11 axial; N3 on C4 axial; C5 on C4 axial; C6 on C7 axial; C12 on C11 equatorial, 0.0
2: C5 on C4 equatorial; C7 on C4 axial; C10 on C11 equatorial; N3 on C4 equatorial; C5 on C4 axial; C6 on C7 axial; C12 on C11 axial, 15.9
3: differs in other angles, 31.2

C1CN[C@]23CC[C@@H]2CCC[C@H]3C1

1: differs in other angles, 0.0
2: differs in other angles, 7.8